## Computed conformers (isolated molecules, atoms numbered as in the SMILES, hydrogens last, ±0.004 eV)

### CC(C)(C)c1ccccc1Cl

conformer: shape, ΔE (eV)
1: C1-C2-C5-C6 119°, 0.000
2: C1-C2-C5-C6 180°, 0.159

### CC(=O)[C@@H](B(O)O)c1nnc(S)o1

1: C1-C2-C4-B5 155°; C2-C4-B5-O6 16°; C4-B5-O6-H18 0°; C4-B5-O7-H19 -178°; C2-C4-C8-N9 92°; hydrogen bond O6-H···O3 1.87 Å, 0.000
2: C1-C2-C4-B5 -161°; C2-C4-B5-O6 -14°; C4-B5-O6-H18 1°; C4-B5-O7-H19 2°; C2-C4-C8-N9 133°; hydrogen bond O6-H···O3 1.88 Å, 0.058
3: C1-C2-C4-B5 -89°; C2-C4-B5-O6 26°; C4-B5-O6-H18 179°; C4-B5-O7-H19 -177°; C2-C4-C8-N9 -107°, 0.211
4: C1-C2-C4-B5 86°; C2-C4-B5-O6 -37°; C4-B5-O6-H18 -179°; C4-B5-O7-H19 178°; C2-C4-C8-N9 108°, 0.258

### FC(F)(F)O[C@@]12CN[C@@H]3OCO[C@@]31CS2

1: F1-C2-O5-C6 151°; C2-O5-C6-C7 67°, 0.000
2: F1-C2-O5-C6 -89°; C2-O5-C6-C7 66°, 0.131
3: F1-C2-O5-C6 179°; C2-O5-C6-C7 -154°, 0.262

### FC(F)(F)O[C@@]12CN[C@H]3OCO[C@@]31CS2

1: F1-C2-O5-C6 -141°; C2-O5-C6-C7 94°, 0.000
2: F1-C2-O5-C6 144°; C2-O5-C6-C7 70°, 0.270